Conformers (calculated, gas phase, atoms numbered as in the SMILES, hydrogens last, ±0.004 eV)

O=C(OCCl)[C@H](O)Cc1ccccc1

conformer: shape | energy above the lowest (eV)
1: O1-C2-O3-C4 0°; C2-O3-C4-Cl5 -84°; O1-C2-C6-O7 3°; C2-C6-O7-H18 -4°; C2-C6-C8-C9 52°; hydrogen bond O7-H···O1 2.07 Å | 0.000
2: O1-C2-O3-C4 0°; C2-O3-C4-Cl5 88°; O1-C2-C6-O7 13°; C2-C6-O7-H18 -23°; C2-C6-C8-C9 59°; hydrogen bond O7-H···O1 2.15 Å | 0.000
3: O1-C2-O3-C4 6°; C2-O3-C4-Cl5 169°; O1-C2-C6-O7 4°; C2-C6-O7-H18 -5°; C2-C6-C8-C9 49°; hydrogen bond O7-H···O1 2.06 Å | 0.043
4: O1-C2-O3-C4 1°; C2-O3-C4-Cl5 -86°; O1-C2-C6-O7 -169°; C2-C6-O7-H18 -60°; C2-C6-C8-C9 66° | 0.056
5: O1-C2-O3-C4 -1°; C2-O3-C4-Cl5 88°; O1-C2-C6-O7 -164°; C2-C6-O7-H18 -48°; C2-C6-C8-C9 61° | 0.067

O=[N+]([O-])c1cccc(OCc2ccccc2)c1

1: O1-N2-C4-C5 180°; C7-C8-O9-C10 -179°; C8-O9-C10-C11 -72°; O9-C10-C11-C12 144° | 0.000
2: O1-N2-C4-C5 1°; C7-C8-O9-C10 2°; C8-O9-C10-C11 -72°; O9-C10-C11-C12 151° | 0.025
3: O1-N2-C4-C5 -180°; C7-C8-O9-C10 180°; C8-O9-C10-C11 180°; O9-C10-C11-C12 -90° | 0.030
4: O1-N2-C4-C5 0°; C7-C8-O9-C10 -1°; C8-O9-C10-C11 -178°; O9-C10-C11-C12 -125° | 0.061

FC(F)(F)O[C@H]1CCNCOCC1

1: F1-C2-O5-C6 -56°; C2-O5-C6-C7 99° | 0.000
2: F1-C2-O5-C6 -38°; C2-O5-C6-C7 170° | 0.060
3: F1-C2-O5-C6 42°; C2-O5-C6-C7 65° | 0.110
4: F1-C2-O5-C6 57°; C2-O5-C6-C7 137° | 0.135

OCC[C@H]1C[C@]2(O)CCOC[C@@H]2[C@@H]2CSCC[C@@H]12

1: H19-O1-C2-C3 -63°; O1-C2-C3-C4 58°; C2-C3-C4-C5 50°; C5-C6-O7-H27 -69°; C3 on C4 axial; O7 on C6 axial; C8 on C6 equatorial; C11 on C12 axial; C14 on C13 equatorial; C17 on C18 equatorial; C5 on C6 axial; O7 on C6 equatorial; C13 on C12 equatorial; C12 on C13 equatorial; C4 on C18 equatorial | 0.000
2: H19-O1-C2-C3 174°; O1-C2-C3-C4 87°; C2-C3-C4-C5 -65°; C5-C6-O7-H27 -23°; C3 on C4 axial; O7 on C6 axial; C8 on C6 equatorial; C11 on C12 axial; C14 on C13 equatorial; C17 on C18 equatorial; C5 on C6 axial; O7 on C6 equatorial; C13 on C12 equatorial; C12 on C13 equatorial; C4 on C18 equatorial; hydrogen bond O7-H···O1 1.83 Å | 0.059
3: H19-O1-C2-C3 63°; O1-C2-C3-C4 167°; C2-C3-C4-C5 48°; C5-C6-O7-H27 -174° | 0.200
4: H19-O1-C2-C3 171°; O1-C2-C3-C4 166°; C2-C3-C4-C5 46°; C5-C6-O7-H27 -177° | 0.210
5: H19-O1-C2-C3 -68°; O1-C2-C3-C4 -59°; C2-C3-C4-C5 167°; C5-C6-O7-H27 -173° | 0.240

CP(C)[C@H](O)C(=O)CN

1: C1-P2-C4-O5 -49°; P2-C4-O5-H17 -116°; P2-C4-C6-O7 116°; C4-C6-C8-N9 -178°; C6-C8-N9-H20 54°; hydrogen bond O5-H···O7 1.98 Å | 0.000
2: C1-P2-C4-O5 -60°; P2-C4-O5-H17 -70°; P2-C4-C6-O7 -84°; C4-C6-C8-N9 -30°; C6-C8-N9-H20 -66°; hydrogen bond O5-H···N9 1.92 Å | 0.096
3: C1-P2-C4-O5 -52°; P2-C4-O5-H17 -120°; P2-C4-C6-O7 118°; C4-C6-C8-N9 -169°; C6-C8-N9-H20 -53°; hydrogen bond O5-H···O7 1.95 Å | 0.105
4: C1-P2-C4-O5 53°; P2-C4-O5-H17 -122°; P2-C4-C6-O7 122°; C4-C6-C8-N9 91°; C6-C8-N9-H20 153°; hydrogen bond O5-H···O7 1.97 Å | 0.115
5: C1-P2-C4-O5 -171°; P2-C4-O5-H17 39°; P2-C4-C6-O7 -74°; C4-C6-C8-N9 -175°; C6-C8-N9-H20 -57° | 0.135

FC(F)(F)O[C@H]1C[C@@H]1Cl

1: F1-C2-O5-C6 -58°; C2-O5-C6-C7 -156° | 0.000
2: F1-C2-O5-C6 -65°; C2-O5-C6-C7 84° | 0.013